## Proton affinities of CC1CC(S)CCC1=O (calculated, gas phase, 298.15 K, from a machine-learned potential, ±0.5 kcal/mol)

ion formed           atom  proton affinity (kcal/mol)
CC1CC(S)CCC1=[OH+]   O     201.6
CC1CC([SH2+])CCC1=O  S     188.4